Computed effects of one substituent (gas phase, 298.15 K, ±2 kJ/mol):

**Bond dissociation enthalpy**

substituent,molecule,product,bond dissociation enthalpy (kJ/mol)
acetamido,COC(=O)N1CCN(NC(C)=O)CC1,COC(=O)N1C[CH]N(NC(C)=O)CC1 + [H],399
fluoro,COC(=O)N1CCN(F)CC1,COC(=O)N1C[CH]N(F)CC1 + [H],408
isopropyl,COC(=O)N1CCN(C(C)C)CC1,COC(=O)N1C[CH]N(C(C)C)CC1 + [H],385
phenyl,COC(=O)N1CCN(c2ccccc2)CC1,COC(=O)N1C[CH]N(c2ccccc2)CC1 + [H],385
hydroxymethyl,COC(=O)N1CCN(CO)CC1,COC(=O)N1C[CH]N(CO)CC1 + [H],393
ethyl,CCN1CCN(C(=O)OC)CC1,CCN1[CH]CN(C(=O)OC)CC1 + [H],390
acetoxy,COC(=O)N1CCN(OC(C)=O)CC1,COC(=O)N1C[CH]N(OC(C)=O)CC1 + [H],404
H,COC(=O)N1CCNCC1,COC(=O)N1C[CH]NCC1 + [H],389
methoxycarbonyl,COC(=O)N1CCN(C(=O)OC)CC1,COC(=O)N1[CH]CN(C(=O)OC)CC1 + [H],395
acetyl,COC(=O)N1CCN(C(C)=O)CC1,COC(=O)N1C[CH]N(C(C)=O)CC1 + [H],391
trifluoromethyl,COC(=O)N1CCN(C(F)(F)F)CC1,COC(=O)N1C[CH]N(C(F)(F)F)CC1 + [H],404
dimethylamino,COC(=O)N1CCN(N(C)C)CC1,COC(=O)N1C[CH]N(N(C)C)CC1 + [H],390

substituent,molecule,product,bond dissociation enthalpy (kJ/mol)
nitro,CC(=O)C(C)C[N+](=O)[O-],C[CH]C(C)=O + [CH2][N+](=O)[O-],342
amino,CC(=O)C(C)CN,C[CH]C(C)=O + [CH2]N,309
methoxycarbonyl,COC(=O)CC(C)C(C)=O,[CH2]C(=O)OC + C[CH]C(C)=O,327
acetoxy,CC(=O)OCC(C)C(C)=O,[CH2]OC(C)=O + C[CH]C(C)=O,335
H,CC(=O)C(C)C,C[CH]C(C)=O + [CH3],334
vinyl,C=CCC(C)C(C)=O,[CH2]C=C + C[CH]C(C)=O,273
carboxy,CC(=O)C(C)CC(=O)O,C[CH]C(C)=O + [CH2]C(=O)O,326
methoxy,COCC(C)C(C)=O,[CH2]OC + C[CH]C(C)=O,325
hydroxymethyl,CC(=O)C(C)CCO,C[CH]C(C)=O + [CH2]CO,341
ethynyl,C#CCC(C)C(C)=O,C#C[CH2] + C[CH]C(C)=O,289
cyano,CC(=O)C(C)CC#N,C[CH]C(C)=O + [CH2]C#N,309
acetyl,CC(=O)CC(C)C(C)=O,[CH2]C(C)=O + C[CH]C(C)=O,320

**Deprotonation enthalpy**

substituent,molecule,product,deprotonation enthalpy (kJ/mol)
benzyl,COCNC(=O)NCCc1ccccc1,COC[N-]C(=O)NCCc1ccccc1,1479
H,CNC(=O)NCOC,CNC(=O)[N-]COC,1498
bromo,COCNC(=O)NCBr,COC[N-]C(=O)NCBr,1440
hydroxy,COCNC(=O)NCO,COC[N-]C(=O)NCO,1467
amino,COCNC(=O)NCN,COC[N-]C(=O)NCN,1487
acetyl,COCNC(=O)NCC(C)=O,COC[N-]C(=O)NCC(C)=O,1468
tert-butyl,COCNC(=O)NCC(C)(C)C,COC[N-]C(=O)NCC(C)(C)C,1491
cyano,COCNC(=O)NCC#N,COC[N-]C(=O)NCC#N,1457
carboxy,COCNC(=O)NCC(=O)O,COC[N-]C(=O)NCC(=O)O,1417
methyl,CCNC(=O)NCOC,CCNC(=O)[N-]COC,1496
fluoro,COCNC(=O)NCF,COC[N-]C(=O)NCF,1473
methoxycarbonyl,COCNC(=O)NCC(=O)OC,COC[N-]C(=O)NCC(=O)OC,1485